Electron affinities of radicals, computed (gas phase, 298.15 K, from a machine-learned potential, ±0.6 kcal/mol)

radical,anion,electron affinity (kcal/mol)
C#Cc1oc(N)cc1C([CH2])=O,C#Cc1oc(N)cc1C([CH2-])=O,46.0
C#Cc1oc([NH])cc1C(C)=O,C#Cc1oc([NH-])cc1C(C)=O,47.0
[CH2]C(=O)Nc1cc(C=C)oc1S(C)(=O)=O,C=Cc1cc(NC([CH2-])=O)c(S(C)(=O)=O)o1,52.4
[CH2]S(=O)(=O)c1cc(C=C)c(CC)o1,C=Cc1cc(S([CH2-])(=O)=O)oc1CC,57.1
[CH2]C(=O)Oc1cc(C=C)oc1C(N)=O,C=Cc1cc(OC([CH2-])=O)c(C(N)=O)o1,62.0
[CH2]S(=O)(=O)c1oc(Cl)cc1C=C,C=Cc1cc(Cl)oc1S([CH2-])(=O)=O,62.3
[CH2]S(=O)(=O)c1oc(C=C)cc1NC(C)=O,C=Cc1cc(NC(C)=O)c(S([CH2-])(=O)=O)o1,64.0
C=Cc1cc([N+](=O)[O-])c([NH])o1,C=Cc1cc([N+](=O)[O-])c([NH-])o1,66.0
C=Cc1cc([N]C(C)=O)c(S(C)(=O)=O)o1,C=Cc1cc([N-]C(C)=O)c(S(C)(=O)=O)o1,71.6
[C]#Cc1oc(N)cc1C(C)=O,[C-]#Cc1oc(N)cc1C(C)=O,72.5
C=Cc1cc(OC(C)=O)c(C([NH])=O)o1,C=Cc1cc(OC(C)=O)c(C([NH-])=O)o1,76.0
C=Cc1oc(C([NH])=O)cc1C(F)(F)F,C=Cc1oc(C([NH-])=O)cc1C(F)(F)F,78.5